## Heats of reaction (computed, isolated molecules, 298.15 K, machine-learned potential, ±0.6 kcal/mol)

{"reaction": "CC(=O)CC(C)(C)C#N + ClCl = CC(=O)C(Cl)C(C)(C)C#N + Cl", "type": "chlorination of a saturated carbon", "reaction_enthalpy_kcal_per_mol": -26.7}
{"reaction": "CC(=O)CC(C)(C)C#N + CN = CN=C(C)CC(C)(C)C#N + O", "type": "imine formation with methylamine", "reaction_enthalpy_kcal_per_mol": -1.3}
{"reaction": "CC(=O)CC(C)(C)C#N + C#N = CC(C)(C#N)CC(C)(O)C#N", "type": "addition of hydrogen cyanide to the carbonyl group", "reaction_enthalpy_kcal_per_mol": -8.5}
{"reaction": "CC(=O)CC(C)(C)C#N + C = CC + CC(C)(C#N)CC=O", "type": "exchange of groups with methane", "reaction_enthalpy_kcal_per_mol": 10.2}